## Acidities (computed, isolated molecules, 298.15 K, machine-learned potential, ±0.6 kcal/mol)

### CN(C)c1ncccc1S

| ion formed | atom | deprotonation enthalpy (kcal/mol) |
| --- | --- | --- |
| CN(C)c1ncccc1[S-] | S | 337.6 |

### O=C(O)C1CCC(c2ccccc2)CC1

| ion formed | atom | deprotonation enthalpy (kcal/mol) |
| --- | --- | --- |
| O=C([O-])C1CCC(c2ccccc2)CC1 | O | 341.6 |
| O=C(O)[C-]1CCC(c2ccccc2)CC1 | C | 365.8 |